# Vibrations of OCC[C@H]1N[C@H]1O, C4H9NO2, calculated (isolated molecules, harmonic)

Harmonic vibrations (cm^-1): 92, 173, 204, 249, 253, 361, 459, 495, 574, 585, 796, 811, 891, 922, 993, 1039, 1044, 1088, 1107, 1167, 1183, 1228, 1242, 1278, 1295, 1318, 1364, 1386, 1410, 1451, 1464, 1483, 1528, 3021, 3048, 3069, 3099, 3135, 3151, 3499, 3729, 3867
Zero-point energy: 86.6 kcal/mol
Entropy at 298.15 K (vibrations below 60 cm^-1 counted as 60): 350.6 J/(mol K)
Rotational constants (GHz): 4.369, 2.143, 1.630